# Enthalpies of isomers, computed (gas phase, 298.15 K)

## C4H10BNO3 (±0.8 kJ/mol)

{"isomer": "NCCO/C=C\\B(O)O", "relative_enthalpy_kj_per_mol": 0.0}
{"isomer": "NCCO/C=C/B(O)O", "relative_enthalpy_kj_per_mol": 0.8}

## C16H17N3O3S (±1.4 kJ/mol)

{"isomer": "NC(=O)[C@H]1C[C@H](S)[C@H]2Oc3[nH]ccc3[C@H]2[C@@H]1/N=C/c1ccco1", "relative_enthalpy_kj_per_mol": 0.0}
{"isomer": "NC(=O)[C@H]1C[C@H](S)[C@H]2Oc3[nH]ccc3[C@H]2[C@H]1/N=C\\c1ccco1", "relative_enthalpy_kj_per_mol": 16.6}
{"isomer": "NC(=O)[C@H]1C[C@H](S)[C@@H]2Oc3[nH]ccc3[C@H]2[C@@H]1/N=C\\c1ccco1", "relative_enthalpy_kj_per_mol": 22.6}
{"isomer": "NC(=O)[C@H]1C[C@H](S)[C@H]2Oc3[nH]ccc3[C@@H]2[C@@H]1/N=C/c1ccco1", "relative_enthalpy_kj_per_mol": 25.1}

## C8H10N2O2 (±2 kJ/mol)

{"isomer": "CC(=O)Nc1cccc(CO)n1", "relative_enthalpy_kj_per_mol": 0.0}
{"isomer": "CN(C)c1cccc(C(=O)O)n1", "relative_enthalpy_kj_per_mol": 14.6}
{"isomer": "COC(=O)c1cccc(CN)n1", "relative_enthalpy_kj_per_mol": 55.8}
{"isomer": "CC(C)c1cccc([N+](=O)[O-])n1", "relative_enthalpy_kj_per_mol": 304.1}